Relaxed molecules, calculated positions (Å). Atoms in the order of the SMILES, hydrogens last

COC(=O)[C@@H](O)CC(=O)COc1ccccc1:

31
COC(=O)[C@@H](O)CC(=O)COc1ccccc1
C 0.366 -2.857 -4.056
O -0.298 -2.248 -2.940
C 0.190 -2.605 -1.752
O 1.058 -3.421 -1.581
C -0.540 -1.932 -0.604
O 0.146 -2.187 0.593
C -0.720 -0.435 -0.780
C 0.584 0.269 -1.055
O 1.557 -0.312 -1.480
C 0.651 1.780 -0.875
O -0.370 2.332 -0.079
C -0.273 2.149 1.275
C -1.233 2.812 2.038
C -1.232 2.673 3.417
C -0.280 1.872 4.046
C 0.668 1.214 3.278
C 0.682 1.344 1.889
H 0.284 -3.940 -3.997
H 1.415 -2.574 -4.058
H -0.139 -2.480 -4.936
H -1.535 -2.391 -0.572
H 0.820 -2.845 0.378
H -1.186 -0.030 0.116
H -1.394 -0.221 -1.614
H 0.527 2.223 -1.863
H 1.645 2.040 -0.507
H -1.962 3.428 1.533
H -1.978 3.191 4.002
H -0.285 1.761 5.120
H 1.405 0.582 3.750
H 1.424 0.804 1.319

Double bonds: C3=O4, C8=O9
Aromatic bonds: C12:C13, C12:C17, C13:C14, C14:C15, C15:C16, C16:C17

C5 [C@@H]: H21, O6, C7 clockwise seen from C3

Fc1ccc([C@@H]2CC[C@H]2C2CCC2)cc1:

32
Fc1ccc([C@@H]2CC[C@H]2C2CCC2)cc1
F 4.503 2.851 -0.038
C 3.485 2.020 0.248
C 2.535 2.415 1.169
C 1.488 1.543 1.453
C 1.385 0.300 0.832
C 0.234 -0.610 1.128
C 0.465 -2.101 1.477
C -0.836 -2.433 0.716
C -0.683 -1.089 -0.031
C -1.894 -0.270 -0.368
C -2.791 -0.698 -1.553
C -2.976 0.797 -1.893
C -1.696 1.091 -1.080
C 2.369 -0.058 -0.093
C 3.424 0.795 -0.393
H 2.619 3.379 1.647
H 0.735 1.840 2.171
H -0.395 -0.157 1.898
H 1.338 -2.491 0.956
H 0.532 -2.363 2.531
H -1.701 -2.405 1.380
H -0.868 -3.346 0.126
H -0.073 -1.236 -0.928
H -2.507 -0.132 0.528
H -2.196 -1.203 -2.316
H -3.677 -1.294 -1.339
H -2.993 1.084 -2.941
H -3.857 1.206 -1.399
H -1.665 1.991 -0.470
H -0.809 1.062 -1.714
H 2.314 -1.016 -0.594
H 4.187 0.526 -1.108

Aromatic bonds: C2:C3, C2:C15, C3:C4, C4:C5, C5:C14, C14:C15